# Conformers of CCc1cc(NC(=O)[C@@H]2[C@@H](NC)[C@]3(N)C[C@@H](O)N[C@H]23)ccc1Cl (calculated, isolated molecules, atoms numbered as in the SMILES, hydrogens last, from a machine-learned potential, ±0.4 kJ/mol)

conformer  shape                                                                                                                                                         energy above the lowest (kJ/mol)
1          C1-C2-C3-C4 97°; C4-C5-N6-C7 -8°; C5-N6-C7-O8 2°; N6-C7-C9-C10 123°; C9-C10-N11-C12 -77°; hydrogen bond N6-H···N18 1.88 Å; hydrogen bond O17-H···N14 2.08 Å   0.00
2          C1-C2-C3-C4 97°; C4-C5-N6-C7 172°; C5-N6-C7-O8 1°; N6-C7-C9-C10 125°; C9-C10-N11-C12 -77°; hydrogen bond N6-H···N18 1.88 Å; hydrogen bond O17-H···N14 2.08 Å  0.27
3          C1-C2-C3-C4 0°; C4-C5-N6-C7 -10°; C5-N6-C7-O8 3°; N6-C7-C9-C10 123°; C9-C10-N11-C12 -78°; hydrogen bond N6-H···N18 1.89 Å; hydrogen bond O17-H···N14 2.07 Å   2.15
4          C1-C2-C3-C4 0°; C4-C5-N6-C7 175°; C5-N6-C7-O8 3°; N6-C7-C9-C10 -38°; C9-C10-N11-C12 -82°; hydrogen bond N18-H···O8 2.08 Å                                     23.72
5          C1-C2-C3-C4 97°; C4-C5-N6-C7 4°; C5-N6-C7-O8 -1°; N6-C7-C9-C10 74°; C9-C10-N11-C12 -70°; hydrogen bond N6-H···N18 1.95 Å                                      29.62